Distorted molecules: computed positions (Å) and forces (kcal/mol/Å, ±0.2); atoms in the order of the SMILES, hydrogens last

# CN(C)[C@H]1C[C@@H]1/C=C\CF

Energy above the relaxed shape: 143.0 kcal/mol

atom x y z Fx Fy Fz
C1 1.400 1.487 -1.196 -118.6 10.6 3.4
N2 1.304 -0.025 -1.224 3.7 49.9 -36.6
C3 1.613 -0.357 -2.622 194.2 -111.7 160.8
C4 -0.013 -0.513 -0.894 73.3 -5.2 -22.0
C5 -0.085 -1.891 -0.179 248.3 94.6 26.5
C6 -0.320 -0.640 0.447 35.8 88.4 188.2
C7 -1.635 -0.292 0.969 106.8 56.1 180.7
C8 -1.962 0.245 2.245 -178.9 -129.8 -260.8
C9 -1.186 0.681 3.170 125.4 61.0 194.8
F10 -1.480 2.013 3.350 -3.5 56.6 3.1
H11 2.254 1.969 -1.717 2.4 -18.4 32.6
H12 0.964 1.827 -0.077 41.0 -8.1 -72.7
H13 0.526 1.841 -2.037 38.6 -9.8 52.9
H14 1.771 -1.525 -2.485 -8.7 47.0 -27.1
H15 2.719 0.042 -2.770 -51.6 -17.9 -1.8
H16 1.085 -0.156 -3.380 -109.9 46.4 -122.2
H17 -0.802 -0.341 -1.505 -49.8 19.3 -52.0
H18 1.006 -2.221 -0.153 -48.8 -9.5 4.6
H19 -0.823 -2.310 -0.496 -182.1 -137.1 -73.8
H20 0.508 -0.208 1.243 -38.7 -32.4 -52.5
H21 -2.304 -0.427 0.333 -148.6 -31.6 -115.6
H22 -3.157 0.247 2.379 67.3 9.8 0.3
H23 -0.067 0.687 3.044 -26.8 -17.7 2.4
H24 -1.564 0.306 4.165 29.2 -10.3 -13.4

# OCCc1cc(B(O)O)[nH]n1

Energy above the relaxed shape: 168.2 kcal/mol

atom x y z Fx Fy Fz
O1 1.915 1.712 -1.435 20.4 148.8 37.2
C2 0.613 2.388 -1.517 -6.3 -58.2 168.0
C3 -0.405 1.396 -1.808 -90.0 -46.5 -9.1
C4 -0.842 0.471 -0.620 339.7 -15.2 -131.3
C5 0.360 -0.603 -0.084 -29.6 55.2 -48.9
C6 -0.472 -1.220 0.825 191.5 -105.4 -12.7
B7 0.051 -2.457 1.627 -52.1 -2.0 96.8
O8 -1.041 -2.906 2.585 51.8 28.3 -68.7
O9 1.353 -2.785 1.860 -26.9 -15.4 -8.0
N10 -1.594 -0.788 1.015 11.7 157.3 -129.6
N11 -1.874 0.362 -0.118 -197.4 -50.2 145.8
H12 2.405 2.703 -1.023 -28.0 -113.2 -41.5
H13 0.321 2.918 -0.438 20.6 -35.7 -43.6
H14 0.505 3.198 -2.040 9.9 96.2 -95.4
H15 -1.528 1.768 -1.951 61.4 4.1 -22.7
H16 0.079 0.826 -2.689 -36.5 6.7 28.2
H17 1.495 -0.687 -0.534 -77.8 0.8 36.3
H18 -0.814 -3.498 3.287 13.5 -11.9 6.3
H19 1.915 -2.501 1.147 8.7 6.9 -5.0
H20 -2.403 -0.864 1.333 -184.6 -50.7 97.9

# C=C/C=C(\O)C(=O)[S@](C)=O

Energy above the relaxed shape: 30.6 kcal/mol

atom x y z Fx Fy Fz
C1 -2.870 1.234 1.637 -0.3 0.0 0.9
C2 -1.899 0.311 1.692 -1.1 1.3 -0.1
C3 -1.007 0.075 0.582 2.8 -2.2 -0.5
C4 -0.019 -0.848 0.618 0.5 -5.1 5.6
O5 0.204 -1.616 1.712 -1.9 0.4 1.9
C6 0.906 -1.110 -0.481 -7.4 17.2 -6.3
O7 1.773 -1.958 -0.381 -5.5 6.0 -8.0
S8 0.683 -0.161 -2.144 256.1 -320.7 3.1
C9 2.456 0.387 -2.016 -20.0 11.5 -2.9
O10 -0.137 0.849 -2.176 -221.5 290.2 3.4
H11 -3.016 1.836 0.750 -0.2 0.1 0.1
H12 -3.530 1.404 2.475 0.1 0.0 -0.5
H13 -1.759 -0.285 2.584 0.2 0.0 -0.5
H14 -1.116 0.654 -0.324 -2.0 0.2 3.0
H15 0.942 -2.201 1.490 -0.4 0.7 -0.5
H16 2.656 0.854 -2.977 2.8 1.6 0.4
H17 2.461 1.133 -1.225 5.4 2.3 0.6
H18 3.159 -0.418 -1.821 -7.6 -3.4 0.3

# C=C(C)/C(CO)=N/C

Energy above the relaxed shape: 36.4 kcal/mol

atom x y z Fx Fy Fz
C1 2.148 0.322 0.569 1.8 3.0 2.9
C2 1.193 -0.282 -0.156 -24.6 -3.1 -7.7
C3 1.508 -1.439 -1.054 0.1 -1.1 -0.4
C4 -0.223 0.156 -0.094 -59.4 -70.1 -80.4
C5 -0.577 1.254 0.886 -7.3 -9.2 -7.4
O6 -0.618 0.770 2.222 0.3 0.0 0.2
N7 -1.217 -0.588 -0.997 208.6 67.9 103.1
C8 -2.466 -0.129 -0.804 -94.1 3.6 -10.6
H9 1.950 1.169 1.210 0.2 0.1 0.1
H10 3.171 -0.020 0.520 0.5 -0.5 -0.4
H11 0.930 -2.316 -0.765 0.3 0.4 0.1
H12 1.228 -1.211 -2.081 0.1 0.3 0.0
H13 2.569 -1.674 -1.011 0.2 -0.4 -0.3
H14 0.133 2.078 0.787 0.6 -1.3 -1.4
H15 -1.565 1.652 0.680 -0.8 0.9 0.5
H16 0.196 0.284 2.383 -0.8 0.1 -0.3
H17 -2.663 0.737 -1.439 -5.0 2.9 -1.8
H18 -2.834 0.082 0.200 6.1 0.3 3.1
H19 -3.025 -0.967 -1.208 -26.7 6.2 0.6